Computed interaction energies (gas phase, molecules kept rigid in the shapes that they have in contact, zero with the same shapes far apart, ±0.1 kcal/mol)

N/N=C/C1CC1 and CS, N···S:

distance (Å)	energy (kcal/mol)
3.04	-2.4
3.24	-4.7
3.44	-5.3
3.64	-5.0
3.84	-4.4
4.14	-3.4
4.44	-2.5
4.94	-1.5
5.44	-1.0
6.44	-0.4
7.44	-0.2
9.44	-0.1

COCC(F)F and CO, O···H:

distance (Å)	energy (kcal/mol)
1.65	-1.9
1.85	-5.6
2.05	-6.3
2.25	-6.0
2.45	-5.2
2.75	-4.0
3.05	-3.0
3.55	-1.9
4.05	-1.2
5.05	-0.6
6.05	-0.3
8.05	-0.1

OB(O)CCF and CSC, H···S:

distance (Å)	energy (kcal/mol)
2.03	-4.9
2.23	-8.1
2.43	-8.9
2.63	-8.4
2.83	-7.5
3.13	-6.0
3.43	-4.6
3.93	-2.9
4.43	-1.9
5.43	-0.8
6.43	-0.4
8.43	-0.1

Clc1ccccc1 and NO, C···N:

distance (Å)	energy (kcal/mol)
2.88	-1.5
3.08	-3.3
3.28	-3.7
3.48	-3.5
3.68	-3.0
3.98	-2.2
4.28	-1.6
4.78	-0.9
5.28	-0.5
6.28	-0.2
7.28	-0.1
9.28	0.0